# Computed conformers (gas phase, atoms numbered as in the SMILES, hydrogens last, machine-learned potential, ±0.4 kJ/mol)

## C[C@@](CN)(C(F)F)[C@@H]1C[C@]1(C#N)C(=O)Nc1ccccc1

| conformer | shape | relative energy (kJ/mol) |
| --- | --- | --- |
| 1 | C1-C2-C3-N4 55°; C2-C3-N4-H27 -83°; C1-C2-C5-F6 175°; C1-C2-C8-C9 122°; C9-C10-C13-O14 -16° | 0.0 |
| 2 | C1-C2-C3-N4 -178°; C2-C3-N4-H27 171°; C1-C2-C5-F6 -70°; C1-C2-C8-C9 -2°; C9-C10-C13-O14 -16° | 0.6 |
| 3 | C1-C2-C3-N4 176°; C2-C3-N4-H27 -140°; C1-C2-C5-F6 61°; C1-C2-C8-C9 164°; C9-C10-C13-O14 0°; hydrogen bond N4-H···O14 2.12 Å | 1.5 |
| 4 | C1-C2-C3-N4 -67°; C2-C3-N4-H27 -82°; C1-C2-C5-F6 54°; C1-C2-C8-C9 -117°; C9-C10-C13-O14 -15° | 1.8 |
| 5 | C1-C2-C3-N4 -178°; C2-C3-N4-H27 -157°; C1-C2-C5-F6 -51°; C1-C2-C8-C9 47°; C9-C10-C13-O14 18° | 3.1 |

## C[C@@](CN)(C(F)F)[C@H]1C[C@]1(C#N)C(=O)Nc1ccccc1

| conformer | shape | relative energy (kJ/mol) |
| --- | --- | --- |
| 1 | C1-C2-C3-N4 -73°; C2-C3-N4-H27 178°; C1-C2-C5-F6 -61°; C1-C2-C8-C9 -29°; C9-C10-C13-O14 28°; hydrogen bond N15-H···N4 2.13 Å | 0.0 |
| 2 | C1-C2-C3-N4 -171°; C2-C3-N4-H27 169°; C1-C2-C5-F6 60°; C1-C2-C8-C9 -9°; C9-C10-C13-O14 53°; hydrogen bond N15-H···N4 2.10 Å | 4.1 |
| 3 | C1-C2-C3-N4 -164°; C2-C3-N4-H27 169°; C1-C2-C5-F6 -55°; C1-C2-C8-C9 -136°; C9-C10-C13-O14 -33° | 4.3 |
| 4 | C1-C2-C3-N4 -67°; C2-C3-N4-H27 -65°; C1-C2-C5-F6 -179°; C1-C2-C8-C9 -35°; C9-C10-C13-O14 -31° | 5.9 |

## CC#CCC(=O)OCNC(C)=O

| conformer | shape | relative energy (kJ/mol) |
| --- | --- | --- |
| 1 | C3-C4-C5-O6 -1°; C4-C5-O7-C8 179°; C5-O7-C8-N9 68°; O7-C8-N9-C10 93°; C8-N9-C10-C11 -174° | 0.0 |
| 2 | C3-C4-C5-O6 100°; C4-C5-O7-C8 177°; C5-O7-C8-N9 -68°; O7-C8-N9-C10 -90°; C8-N9-C10-C11 174° | 1.2 |
| 3 | C3-C4-C5-O6 119°; C4-C5-O7-C8 178°; C5-O7-C8-N9 69°; O7-C8-N9-C10 92°; C8-N9-C10-C11 -175° | 1.6 |
| 4 | C3-C4-C5-O6 -6°; C4-C5-O7-C8 177°; C5-O7-C8-N9 179°; O7-C8-N9-C10 86°; C8-N9-C10-C11 -174° | 12.0 |
| 5 | C3-C4-C5-O6 153°; C4-C5-O7-C8 -179°; C5-O7-C8-N9 -178°; O7-C8-N9-C10 85°; C8-N9-C10-C11 -170° | 13.5 |

## CC(=O)Nc1cccc(C(=O)O)c1CN

| conformer | shape | relative energy (kJ/mol) |
| --- | --- | --- |
| 1 | C1-C2-N4-C5 -179°; C2-N4-C5-C6 22°; C8-C9-C10-O11 149°; C9-C10-O12-H23 176°; C9-C13-C14-N15 115°; hydrogen bond N4-H···N15 2.08 Å | 0.0 |
| 2 | C1-C2-N4-C5 179°; C2-N4-C5-C6 -23°; C8-C9-C10-O11 -149°; C9-C10-O12-H23 -176°; C9-C13-C14-N15 -115°; hydrogen bond N4-H···N15 2.07 Å | 0.1 |
| 3 | C1-C2-N4-C5 178°; C2-N4-C5-C6 -22°; C8-C9-C10-O11 151°; C9-C10-O12-H23 177°; C9-C13-C14-N15 -121°; hydrogen bond N4-H···N15 1.96 Å | 6.2 |
| 4 | C1-C2-N4-C5 -175°; C2-N4-C5-C6 20°; C8-C9-C10-O11 -33°; C9-C10-O12-H23 -177°; C9-C13-C14-N15 116°; hydrogen bond N4-H···N15 2.08 Å | 7.0 |
| 5 | C1-C2-N4-C5 177°; C2-N4-C5-C6 9°; C8-C9-C10-O11 152°; C9-C10-O12-H23 177°; C9-C13-C14-N15 93° | 18.0 |